**Vibrations, calculated (gas phase, harmonic)**

CS(=O)(=O)CCOCc1nc(F)c(C=O)nc1/N=N/c1nnon1, C10H10FN7O5S

Frequencies (harmonic, cm-1): 19, 37, 44, 48, 57, 63, 69, 84, 95, 118, 124, 159, 173, 201, 209, 214, 224, 239, 262, 280, 292, 326, 340, 362, 382, 422, 453, 458, 474, 488, 517, 547, 568, 589, 616, 660, 676, 684, 709, 747, 753, 762, 782, 806, 828, 872, 949, 964, 968, 969, 1003, 1013, 1024, 1042, 1052, 1091, 1105, 1149, 1163, 1187, 1221, 1223, 1248, 1272, 1287, 1320, 1332, 1337, 1355, 1379, 1383, 1398, 1433, 1440, 1448, 1460, 1464, 1487, 1488, 1503, 1521, 1549, 1566, 1597, 1616, 1774, 2981, 2992, 3018, 3028, 3061, 3073, 3076, 3134, 3164, 3176
Zero-point energy: 600 kJ/mol
Entropy at 298.15 K (vibrations below 60 cm^-1 counted as 60): 662.4 J/(mol K)
Rotational constants (GHz): 0.360, 0.134, 0.109

C[C@@H](c1csc(NC(=O)c2cocn2)n1)c1cnn(CC=O)n1, C13H12N6O3S

Frequencies (harmonic, cm-1): 7, 13, 22, 35, 51, 57, 65, 72, 82, 106, 144, 162, 181, 192, 208, 245, 277, 309, 317, 322, 354, 370, 405, 442, 469, 501, 576, 615, 621, 637, 661, 670, 679, 687, 712, 722, 724, 744, 768, 780, 826, 830, 864, 870, 877, 884, 930, 949, 988, 1011, 1017, 1034, 1051, 1060, 1085, 1092, 1105, 1138, 1156, 1175, 1183, 1223, 1248, 1287, 1295, 1320, 1331, 1331, 1350, 1362, 1369, 1392, 1406, 1409, 1439, 1443, 1450, 1475, 1499, 1505, 1556, 1560, 1578, 1591, 1641, 1745, 1793, 2948, 3043, 3076, 3094, 3125, 3132, 3157, 3251, 3285, 3290, 3312, 3588
Zero-point energy: 670 kJ/mol
Entropy at 298.15 K (vibrations below 60 cm^-1 counted as 60): 641.1 J/(mol K)
Rotational constants (GHz): 0.420, 0.094, 0.088